# Computed conformers (isolated molecules, atoms numbered as in the SMILES, hydrogens last, machine-learned potential, ±0.4 kJ/mol)

## O/C(=C\Cl)C[C@H]1CO1

conformer	shape	relative energy (kJ/mol)
1	H9-O1-C2-C3 0°; O1-C2-C5-C6 -65°; C2-C5-C6-C7 93°	0.00
2	H9-O1-C2-C3 -2°; O1-C2-C5-C6 -66°; C2-C5-C6-C7 -149°	0.24
3	H9-O1-C2-C3 2°; O1-C2-C5-C6 -166°; C2-C5-C6-C7 -145°	0.49
4	H9-O1-C2-C3 0°; O1-C2-C5-C6 62°; C2-C5-C6-C7 93°	0.61
5	H9-O1-C2-C3 -1°; O1-C2-C5-C6 83°; C2-C5-C6-C7 -9°	2.10

15
O/C(=C\Cl)C[C@H]1CO1 conformer 1, 0.00 kJ/mol
O 1.334 -0.977 -0.567
C 0.196 -1.126 0.152
C 0.028 -2.062 1.089
Cl 1.294 -3.183 1.450
C -0.852 -0.124 -0.200
C -0.421 1.277 0.144
C 0.232 2.129 -0.842
O -1.148 2.319 -0.503
H 1.962 -1.653 -0.282
H -0.877 -2.177 1.658
H -1.773 -0.365 0.329
H -1.053 -0.172 -1.271
H -0.221 1.462 1.194
H 0.407 1.734 -1.835
H 0.893 2.920 -0.516

15
O/C(=C\Cl)C[C@H]1CO1 conformer 2, 0.24 kJ/mol
O -1.314 0.431 -1.674
C -0.965 -0.465 -0.720
C -1.004 -1.788 -0.890
Cl -1.531 -2.462 -2.394
C -0.506 0.186 0.542
C 0.785 0.933 0.344
C 1.749 1.062 1.433
O 1.967 0.133 0.366
H -1.561 -0.056 -2.470
H -0.709 -2.494 -0.135
H -1.278 0.885 0.873
H -0.367 -0.568 1.315
H 0.780 1.689 -0.433
H 1.524 0.609 2.390
H 2.430 1.903 1.452

15
O/C(=C\Cl)C[C@H]1CO1 conformer 3, 0.49 kJ/mol
O -1.783 -0.502 1.816
C -0.959 0.134 0.949
C -0.948 1.456 0.768
Cl -2.025 2.465 1.674
C -0.074 -0.821 0.212
C 1.070 -0.163 -0.496
C 1.562 -0.659 -1.778
O 0.757 0.522 -1.713
H -2.350 0.159 2.232
H -0.323 1.959 0.053
H -0.677 -1.383 -0.504
H 0.315 -1.539 0.938
H 1.765 0.379 0.137
H 1.076 -1.514 -2.232
H 2.594 -0.493 -2.055

15
O/C(=C\Cl)C[C@H]1CO1 conformer 4, 0.61 kJ/mol
O 0.086 0.462 2.035
C -0.456 -0.314 1.068
C -0.633 -1.632 1.186
Cl -0.170 -2.454 2.636
C -0.821 0.455 -0.157
C 0.390 1.084 -0.795
C 1.112 0.398 -1.861
O 0.225 1.484 -2.154
H 0.309 -0.101 2.787
H -1.066 -2.246 0.417
H -1.531 1.238 0.115
H -1.301 -0.204 -0.879
H 0.931 1.796 -0.184
H 2.161 0.609 -2.024
H 0.764 -0.574 -2.188

## O/C(=C\F)CC1CCC1

conformer	shape	relative energy (kJ/mol)
1	H10-O1-C2-C3 0°; O1-C2-C5-C6 64°; C2-C5-C6-C7 68°	0.00
2	H10-O1-C2-C3 0°; O1-C2-C5-C6 65°; C2-C5-C6-C7 -175°	2.19
3	H10-O1-C2-C3 0°; O1-C2-C5-C6 -65°; C2-C5-C6-C7 -172°	2.91
4	H10-O1-C2-C3 0°; O1-C2-C5-C6 -177°; C2-C5-C6-C7 176°	3.09
5	H10-O1-C2-C3 0°; O1-C2-C5-C6 -76°; C2-C5-C6-C7 53°	5.25

## O/C(=C\F)C[C@H]1CO1

conformer	shape	relative energy (kJ/mol)
1	H9-O1-C2-C3 1°; O1-C2-C5-C6 -64°; C2-C5-C6-C7 93°	0.00
2	H9-O1-C2-C3 0°; O1-C2-C5-C6 62°; C2-C5-C6-C7 94°	0.99
3	H9-O1-C2-C3 -158°; O1-C2-C5-C6 -58°; C2-C5-C6-C7 -23°; hydrogen bond O1-H···O8 1.92 Å	1.20
4	H9-O1-C2-C3 2°; O1-C2-C5-C6 -166°; C2-C5-C6-C7 -144°	1.28
5	H9-O1-C2-C3 -1°; O1-C2-C5-C6 173°; C2-C5-C6-C7 91°	3.65

15
O/C(=C\F)C[C@H]1CO1 conformer 1, 0.00 kJ/mol
O 1.130 0.995 0.945
C 1.113 0.274 -0.209
C 2.209 -0.278 -0.723
F 3.391 -0.112 -0.080
C -0.236 0.148 -0.826
C -1.184 -0.624 0.054
C -2.055 0.058 1.003
O -2.570 -0.450 -0.234
H 2.036 1.023 1.269
H 2.268 -0.853 -1.629
H -0.654 1.142 -0.998
H -0.145 -0.349 -1.791
H -0.899 -1.649 0.263
H -2.399 -0.462 1.887
H -2.007 1.137 1.069

15
O/C(=C\F)C[C@H]1CO1 conformer 2, 0.99 kJ/mol
O -1.926 0.332 0.818
C -1.182 -0.229 -0.175
C -1.419 -1.451 -0.642
F -2.444 -2.166 -0.116
C -0.084 0.645 -0.670
C 0.917 0.955 0.412
C 2.116 0.139 0.576
O 2.183 1.429 -0.045
H -2.605 -0.298 1.080
H -0.877 -1.952 -1.424
H 0.429 0.158 -1.499
H -0.511 1.580 -1.040
H 0.532 1.480 1.277
H 2.276 -0.697 -0.094
H 2.595 0.074 1.543

15
O/C(=C\F)C[C@H]1CO1 conformer 3, 1.20 kJ/mol
O -0.563 -1.566 0.873
C 0.134 -1.118 -0.205
C 0.028 -1.726 -1.386
F -0.784 -2.779 -1.563
C 1.060 0.041 -0.010
C 0.382 1.283 0.513
C -1.046 1.531 0.348
O -0.523 1.083 1.614
H -0.633 -0.827 1.495
H 0.589 -1.445 -2.262
H 1.842 -0.240 0.701
H 1.550 0.279 -0.954
H 1.031 2.140 0.651
H -1.417 2.546 0.357
H -1.650 0.798 -0.172

15
O/C(=C\F)C[C@H]1CO1 conformer 4, 1.28 kJ/mol
O 0.518 -0.800 2.437
C -0.105 -0.518 1.259
C -1.370 -0.857 1.024
F -2.058 -1.500 2.002
C 0.780 0.183 0.284
C 0.038 0.791 -0.867
C 0.604 0.818 -2.212
O -0.426 -0.115 -1.874
H -0.103 -1.278 2.995
H -1.917 -0.705 0.112
H 1.530 -0.517 -0.090
H 1.313 0.970 0.823
H -0.688 1.555 -0.608
H 1.578 0.377 -2.382
H 0.305 1.596 -2.903

## O/C(=C/F)C[SiH3]

conformer	shape	relative energy (kJ/mol)
1	H7-O1-C2-C3 -2°; O1-C2-C5-Si6 -74°	0.00
2	H7-O1-C2-C3 169°; O1-C2-C5-Si6 -69°	4.03
3	H7-O1-C2-C3 -1°; O1-C2-C5-Si6 179°	6.27
4	H7-O1-C2-C3 177°; O1-C2-C5-Si6 180°	8.21

13
O/C(=C/F)C[SiH3] conformer 1, 0.00 kJ/mol
O 0.896 0.008 -1.657
C -0.239 -0.086 -0.894
C -1.209 -0.955 -1.172
F -2.310 -1.021 -0.393
C -0.235 0.848 0.260
Si 0.930 0.293 1.631
H 0.867 -0.645 -2.360
H -1.219 -1.651 -1.997
H 0.068 1.838 -0.087
H -1.240 0.926 0.670
H 2.316 0.204 1.139
H 0.872 1.270 2.736
H 0.502 -1.029 2.125

13
O/C(=C/F)C[SiH3] conformer 2, 4.03 kJ/mol
O 1.820 -0.546 -0.441
C 0.922 0.034 0.421
C 1.349 1.068 1.140
F 0.501 1.709 1.973
C -0.469 -0.500 0.444
Si -1.427 -0.123 -1.133
H 1.449 -1.368 -0.766
H 2.347 1.472 1.121
H -1.006 -0.066 1.287
H -0.446 -1.582 0.604
H -1.550 1.334 -1.306
H -2.767 -0.734 -1.046
H -0.722 -0.697 -2.297

13
O/C(=C/F)C[SiH3] conformer 3, 6.27 kJ/mol
O -1.957 0.474 -1.197
C -1.004 0.204 -0.246
C -1.326 0.135 1.043
F -0.393 -0.131 1.983
C 0.341 0.018 -0.854
Si 1.838 -0.348 0.224
H -2.814 0.579 -0.775
H -2.315 0.276 1.453
H 0.569 0.917 -1.435
H 0.263 -0.786 -1.592
H 2.121 0.747 1.166
H 2.974 -0.461 -0.714
H 1.703 -1.625 0.943

13
O/C(=C/F)C[SiH3] conformer 4, 8.21 kJ/mol
O -2.203 -0.153 -0.962
C -0.861 0.027 -0.721
C -0.125 0.418 -1.757
F 1.202 0.634 -1.616
C -0.390 -0.230 0.671
Si 1.429 -0.024 1.120
H -2.612 -0.471 -0.157
H -0.497 0.594 -2.752
H -0.954 0.419 1.351
H -0.662 -1.256 0.944
H 1.878 1.368 0.961
H 1.508 -0.379 2.553
H 2.289 -0.947 0.364

## O/C(=C\F)Cc1ccc(C(F)(F)F)cc1

conformer	shape	relative energy (kJ/mol)
1	H16-O1-C2-C3 0°; O1-C2-C5-C6 -180°; C2-C5-C6-C7 -89°; C8-C9-C10-F11 -88°	0.00
2	H16-O1-C2-C3 0°; O1-C2-C5-C6 -180°; C2-C5-C6-C7 -89°; C8-C9-C10-F11 -152°	0.03
3	H16-O1-C2-C3 -2°; O1-C2-C5-C6 -65°; C2-C5-C6-C7 -90°; C8-C9-C10-F11 -15°	1.22
4	H16-O1-C2-C3 160°; O1-C2-C5-C6 57°; C2-C5-C6-C7 -117°; C8-C9-C10-F11 153°	14.34

## O/C(=C/OC(F)(F)F)CC1CCC1

conformer	shape	relative energy (kJ/mol)
1	H14-O1-C2-C3 -2°; C2-C3-O4-C5 -127°; C3-O4-C5-F6 -178°; O1-C2-C9-C10 -64°; C2-C9-C10-C11 -70°	0.00
2	H14-O1-C2-C3 2°; C2-C3-O4-C5 110°; C3-O4-C5-F6 -64°; O1-C2-C9-C10 72°; C2-C9-C10-C11 -70°	1.10
3	H14-O1-C2-C3 -1°; C2-C3-O4-C5 116°; C3-O4-C5-F6 177°; O1-C2-C9-C10 -79°; C2-C9-C10-C11 174°	2.31
4	H14-O1-C2-C3 -1°; C2-C3-O4-C5 -128°; C3-O4-C5-F6 -177°; O1-C2-C9-C10 -59°; C2-C9-C10-C11 -169°	2.79